Conformers of N#CCOCC1CC1 (computed, gas phase, atoms numbered as in the SMILES, hydrogens last, ±0.4 kJ/mol):

conformer: shape | ΔE (kJ/mol)
1: C2-C3-O4-C5 60°; C3-O4-C5-C6 62°; O4-C5-C6-C7 -162° | 0.00
2: C2-C3-O4-C5 67°; C3-O4-C5-C6 180°; O4-C5-C6-C7 82° | 1.73
3: C2-C3-O4-C5 -67°; C3-O4-C5-C6 -180°; O4-C5-C6-C7 80° | 2.64
4: C2-C3-O4-C5 85°; C3-O4-C5-C6 -66°; O4-C5-C6-C7 163° | 5.04
5: C2-C3-O4-C5 -68°; C3-O4-C5-C6 -179°; O4-C5-C6-C7 -38° | 5.64